Bonds broken and formed, calculated (isolated molecules, 298.15 K, bond dissociation enthalpies in kcal/mol, ±0.6 kcal/mol)

CCCC(C#N)c1ccc(F)cc1 + [H][H] (hydrogen) -> C#N (hydrogen cyanide) + CCCCc1ccc(F)cc1: ΔH -2.5 kcal/mol
  broken: C-C in CCCC(C#N)c1ccc(F)cc1 108.1, H-H in [H][H] (hydrogen) 104.1
  formed: C-H in C#N (hydrogen cyanide) 126.3, C-H in CCCCc1ccc(F)cc1 88.4